Distorted molecules, calculated positions (nm) and forces (kJ/mol/nm, ±9). Atoms in the order of the SMILES, hydrogens last

CS(=O)(=O)CC(=O)CC(=O)OO:

Energy above the relaxed shape: 33.4 kJ/mol

{"atoms": ["C", "S", "O", "O", "C", "C", "O", "C", "C", "O", "O", "O", "H", "H", "H", "H", "H", "H", "H", "H"],
 "positions": [[0.2549, -0.1763, -0.0484], [0.212, -0.0271, 0.0286], [0.157, -0.0564, 0.1597], [0.3227, 0.0679, 0.0124], [0.079, 0.0372, -0.0704], [-0.0469, -0.054, -0.0531], [-0.0632, -0.1479, -0.1209], [-0.1388, -0.0185, 0.0617], [-0.2104, 0.1105, 0.0401], [-0.1632, 0.2149, -0.0031], [-0.336, 0.1003, 0.0783], [-0.404, 0.227, 0.0602], [0.1673, -0.2423, -0.0568], [0.3347, -0.2223, 0.0143], [0.2966, -0.16, -0.1494], [0.0649, 0.1329, -0.0384], [0.1097, 0.0414, -0.173], [-0.2082, -0.1005, 0.0728], [-0.0817, -0.0096, 0.1527], [-0.3343, 0.2815, 0.0255]],
 "forces": [[735.0, -1264.0, -505.0], [975.0, 1875.0, 430.0], [438.0, 136.0, -826.0], [-1400.0, -1417.0, 412.0], [-485.0, -2857.0, -434.0], [1480.0, 3090.0, 1593.0], [-512.0, -2429.0, -1741.0], [-230.0, -311.0, -251.0], [972.0, 1214.0, -515.0], [-252.0, -1026.0, 287.0], [-856.0, 373.0, 54.0], [-1153.0, -998.0, 624.0], [319.0, 251.0, 217.0], [-669.0, 303.0, -319.0], [-248.0, 208.0, 524.0], [-506.0, 2494.0, 1104.0], [208.0, -251.0, -538.0], [-292.0, -74.0, 80.0], [377.0, 70.0, 277.0], [1099.0, 614.0, -473.0]]}

C[Si](C)(C)[C@H](N)C(=O)NC[C@@H]1CO1:

Energy above the relaxed shape: 787.9 kJ/mol

{"atoms": ["C", "Si", "C", "C", "C", "N", "C", "O", "N", "C", "C", "C", "O", "H", "H", "H", "H", "H", "H", "H", "H", "H", "H", "H", "H", "H", "H", "H", "H", "H", "H"],
 "positions": [[-0.3167, 0.005, 0.1244], [-0.1402, -0.0106, 0.1712], [-0.0716, 0.1745, 0.1602], [-0.1043, -0.0606, 0.3393], [-0.0339, -0.0969, 0.0637], [0.1005, -0.134, 0.0976], [-0.008, -0.0165, -0.0735], [-0.1061, 0.0116, -0.1707], [0.1227, 0.0622, -0.0897], [0.1328, 0.1244, -0.2262], [0.2122, 0.0655, -0.323], [0.1883, -0.103, -0.3537], [0.308, -0.0532, -0.2816], [-0.3354, -0.0979, 0.1142], [-0.3695, 0.0615, 0.183], [-0.3286, 0.048, -0.0005], [-0.0752, 0.2212, 0.0639], [0.029, 0.1772, 0.1922], [-0.1318, 0.2502, 0.2421], [-0.0001, -0.0521, 0.369], [-0.1814, -0.0156, 0.4077], [-0.1308, -0.1672, 0.3297], [-0.0865, -0.1811, 0.0205], [0.1506, -0.2233, 0.0333], [0.0901, -0.1636, 0.1977], [0.1794, 0.0043, -0.0504], [0.0426, 0.1713, -0.2467], [0.2152, 0.2145, -0.1877], [0.2355, 0.1107, -0.4078], [0.1234, -0.1514, -0.2901], [0.1941, -0.1474, -0.4526]],
 "forces": [[3469.0, -1620.0, -7171.0], [-87.0, 6601.0, 739.0], [-2589.0, 612.0, 2580.0], [-1460.0, -1164.0, 991.0], [2257.0, -1364.0, -6668.0], [2122.0, -3152.0, 1119.0], [-3441.0, 4469.0, -4654.0], [4902.0, -2079.0, 5462.0], [-9367.0, 976.0, -3285.0], [3969.0, 3375.0, 6693.0], [88.0, -10223.0, -71.0], [2156.0, 4355.0, 312.0], [-2160.0, 1754.0, -1534.0], [-1707.0, -1360.0, 107.0], [-3093.0, 2611.0, 3251.0], [632.0, -1145.0, 3726.0], [-278.0, 199.0, -564.0], [1221.0, 31.0, 392.0], [1397.0, -2013.0, -2167.0], [-190.0, 227.0, 223.0], [1131.0, -339.0, -330.0], [197.0, -168.0, 749.0], [-590.0, -556.0, 11.0], [-2333.0, 3079.0, 2499.0], [1111.0, -177.0, -1258.0], [5678.0, -3673.0, 2467.0], [-1454.0, 451.0, -762.0], [-2241.0, -1310.0, -1060.0], [1419.0, 1972.0, -3161.0], [-1418.0, -765.0, 1342.0], [656.0, 397.0, 25.0]]}